Computed bond strengths (gas phase, 298.15 K, some bonds left out, from a machine-learned potential, ±2 kJ/mol):

CC(=O)OOCC(F)(F)F

bond: radicals formed | bond dissociation enthalpy (kJ/mol)
- C-F: CC(=O)OOC[C](F)F + [F] | 527
- C-H: [CH2]C(=O)OOCC(F)(F)F + [H] | 414
- C-O: C[C]=O + [O]OCC(F)(F)F | 333
- C-O: CC(=O)O[O] + [CH2]C(F)(F)F | 308
- O-O: CC([O])=O + [O]CC(F)(F)F | 148

CC(=O)OOCC(N)=O

- N-H: CC(=O)OOCC([NH])=O + [H] | 492
- C-N: CC(=O)OOC[C]=O + [NH2] | 434
- C-H: [CH2]C(=O)OOCC(N)=O + [H] | 415
- C-O: C[C]=O + NC(=O)CO[O] | 340
- C-O: CC(=O)O[O] + [CH2]C(N)=O | 310
- O-O: CC([O])=O + NC(=O)C[O] | 154

CC(=O)OOCCC#N

- C-C: [CH2]COOC(C)=O + [C]#N | 510
- C-H: [CH2]C(=O)OOCCC#N + [H] | 423
- C-H: CC(=O)OOC[CH]C#N + [H] | 396
- C-O: C[C]=O + N#CCCO[O] | 334
- C-O: CC(=O)O[O] + [CH2]CC#N | 323
- O-O: CC([O])=O + N#CCC[O] | 156

CC(=O)OOCCC(=O)O

- C-O: CC(=O)OOCC[C]=O + [OH] | 461
- O-H: CC(=O)OOCCC([O])=O + [H] | 461
- C-H: [CH2]C(=O)OOCCC(=O)O + [H] | 420
- C-H: CC(=O)OOC[CH]C(=O)O + [H] | 401
- C-C: [CH2]COOC(C)=O + O=[C]O | 394
- C-O: C[C]=O + [O]OCCC(=O)O | 329
- C-O: CC(=O)O[O] + [CH2]CC(=O)O | 320
- O-O: CC([O])=O + [O]CCC(=O)O | 155